**Reaction enthalpies from bond strengths (calculated, isolated molecules, 298.15 K, bond dissociation enthalpies in kcal/mol, machine-learned potential, ±0.4 kcal/mol)**

O=C(O)NCF + O -> OCF + NC(=O)O; broken C-N in O=C(O)NCF 102.5, O-H in O 118.6; formed C-O in OCF 103.1, N-H in NC(=O)O 113.7; ΔH 221.1 - 216.8 = 4.3 kcal/mol